**Reaction enthalpies from bond strengths (calculated, isolated molecules, 298.15 K, bond dissociation enthalpies in kJ/mol, machine-learned potential, ±1.8 kJ/mol)**

NN1CCC(O)C1 + hydrogen ([H][H]) → OC1CCNC1 + ammonia (N)
Broken: N-N in NN1CCC(O)C1 256.9, H-H in hydrogen ([H][H]) 435.4
Formed: N-H in OC1CCNC1 389.3, N-H in ammonia (N) 448.6
ΔH = 692.3 - 837.9 = -145.6 kJ/mol